Electron affinities of radicals (calculated, gas phase, 298.15 K, machine-learned potential, ±0.4 kcal/mol)

radical,anion,electron affinity (kcal/mol)
CC#CCC([NH])=C=O,CC#CCC([NH-])=C=O,23.3
CC(=C=O)C([O])=O,CC(=C=O)C(=O)[O-],85.7